Conformers of C[C@@H](Cc1nn[nH]n1)C[Si](C)(C)C (calculated, gas phase, atoms numbered as in the SMILES, hydrogens last, from a machine-learned potential, ±0.4 kJ/mol)

conformer,shape,ΔE (kJ/mol)
1,C1-C2-C3-C4 -170°; C2-C3-C4-N5 69°; C1-C2-C9-Si10 93°; C2-C9-Si10-C11 -52°,0.00
2,C1-C2-C3-C4 -64°; C2-C3-C4-N5 -70°; C1-C2-C9-Si10 171°; C2-C9-Si10-C11 -36°,0.95
3,C1-C2-C3-C4 -173°; C2-C3-C4-N5 -105°; C1-C2-C9-Si10 66°; C2-C9-Si10-C11 160°,1.07
4,C1-C2-C3-C4 -62°; C2-C3-C4-N5 106°; C1-C2-C9-Si10 63°; C2-C9-Si10-C11 157°,1.15
5,C1-C2-C3-C4 -61°; C2-C3-C4-N5 -64°; C1-C2-C9-Si10 78°; C2-C9-Si10-C11 178°,1.90